Calculated reaction enthalpies from bond strengths (isolated molecules, 298.15 K, bond dissociation enthalpies in kJ/mol, machine-learned potential, ±2 kJ/mol)

O=Cc1c[nH]nn1 + ClCl -> Clc1c[nH]nn1 + O=CCl; broken C-C in O=Cc1c[nH]nn1 442, Cl-Cl in ClCl 242; formed C-Cl in Clc1c[nH]nn1 420, C-Cl in O=CCl 347; ΔH 684 - 767 = -83 kJ/mol